Computed vibrations (gas phase, harmonic):

C#CC[Si](C)(C)c1ccco1, C9H12OSi

Frequencies (harmonic, cm-1): 32, 49, 59, 103, 116, 146, 158, 189, 190, 208, 268, 296, 334, 392, 484, 607, 612, 643, 646, 655, 672, 711, 737, 762, 776, 831, 838, 845, 864, 886, 900, 919, 962, 1025, 1099, 1142, 1166, 1185, 1189, 1234, 1289, 1293, 1399, 1444, 1460, 1462, 1468, 1473, 1499, 1594, 2163, 3033, 3033, 3040, 3089, 3118, 3120, 3120, 3122, 3250, 3264, 3286, 3464
Zero-point energy: 4.923 eV
Entropy at 298.15 K (vibrations below 60 cm^-1 counted as 60): 480.3 J/(mol K)
Rotational constants (GHz): 2.003, 0.540, 0.513

C#CCC(F)(F)n1cncc1C#C, C9H6F2N2

Frequencies (harmonic, cm-1): 36, 49, 114, 124, 142, 163, 229, 307, 319, 357, 375, 412, 453, 468, 557, 593, 620, 634, 657, 659, 663, 678, 691, 714, 845, 870, 913, 937, 987, 1052, 1145, 1153, 1189, 1211, 1262, 1288, 1324, 1372, 1377, 1419, 1472, 1493, 1573, 2172, 2190, 3072, 3125, 3268, 3288, 3460, 3461
Zero-point energy: 3.529 eV
Entropy at 298.15 K (vibrations below 60 cm^-1 counted as 60): 447.3 J/(mol K)
Rotational constants (GHz): 0.972, 0.784, 0.674

Cc1nc(N)[nH]c1S(N)(=O)=O, C4H8N4O2S

Frequencies (harmonic, cm-1): 31, 93, 111, 143, 164, 211, 240, 259, 285, 323, 364, 407, 414, 462, 522, 536, 592, 629, 662, 672, 676, 761, 800, 886, 1008, 1056, 1069, 1100, 1119, 1147, 1191, 1222, 1322, 1393, 1410, 1422, 1492, 1497, 1525, 1592, 1608, 1618, 1667, 3053, 3117, 3166, 3524, 3564, 3637, 3660, 3667
Zero-point energy: 3.911 eV
Entropy at 298.15 K (vibrations below 60 cm^-1 counted as 60): 438.3 J/(mol K)
Rotational constants (GHz): 1.717, 0.749, 0.585

NNc1c(S(=O)(=O)CCl)nnc(O)c1O, C5H7ClN4O4S

Frequencies (harmonic, cm-1): 24, 47, 92, 110, 138, 153, 194, 224, 264, 290, 301, 306, 344, 348, 362, 412, 432, 510, 520, 532, 539, 586, 608, 651, 675, 727, 761, 775, 783, 824, 839, 877, 962, 1042, 1071, 1146, 1167, 1176, 1213, 1242, 1264, 1316, 1320, 1346, 1371, 1416, 1424, 1447, 1512, 1565, 1626, 1649, 1689, 3100, 3189, 3436, 3468, 3502, 3579, 3768
Zero-point energy: 4.108 eV
Entropy at 298.15 K (vibrations below 60 cm^-1 counted as 60): 493.2 J/(mol K)
Rotational constants (GHz): 0.708, 0.371, 0.317

CO/N=C/n1cc(C#Cn2nnc(C)n2)c(/C=N\O)c1Br, C11H10BrN7O2

Frequencies (harmonic, cm-1): 16, 19, 29, 32, 52, 58, 68, 76, 92, 114, 128, 136, 163, 183, 206, 216, 220, 254, 271, 310, 328, 352, 372, 394, 405, 444, 459, 508, 534, 556, 600, 611, 644, 680, 692, 700, 719, 785, 800, 849, 874, 902, 931, 956, 978, 990, 1024, 1076, 1077, 1093, 1126, 1158, 1185, 1200, 1205, 1221, 1264, 1325, 1340, 1376, 1384, 1387, 1390, 1418, 1427, 1467, 1475, 1490, 1491, 1497, 1518, 1550, 1566, 1602, 1688, 1696, 2342, 3044, 3064, 3123, 3136, 3162, 3165, 3183, 3195, 3292, 3834
Zero-point energy: 5.887 eV
Entropy at 298.15 K (vibrations below 60 cm^-1 counted as 60): 652.2 J/(mol K)
Rotational constants (GHz): 0.362, 0.105, 0.084

CO/N=C\n1cc(C#Cn2nnc(C)n2)c(/C=N\O)c1Br, C11H10BrN7O2

Frequencies (harmonic, cm-1): 13, 19, 20, 28, 51, 56, 72, 88, 97, 113, 121, 138, 177, 185, 194, 211, 225, 252, 273, 318, 332, 367, 388, 404, 430, 446, 518, 538, 549, 559, 607, 617, 655, 680, 696, 719, 731, 802, 820, 856, 860, 883, 895, 936, 957, 992, 1025, 1072, 1075, 1093, 1108, 1160, 1185, 1197, 1211, 1232, 1262, 1321, 1339, 1361, 1382, 1387, 1395, 1419, 1425, 1456, 1472, 1490, 1490, 1498, 1516, 1552, 1566, 1604, 1694, 1702, 2342, 3050, 3064, 3134, 3137, 3163, 3165, 3184, 3242, 3337, 3837
Zero-point energy: 5.903 eV
Entropy at 298.15 K (vibrations below 60 cm^-1 counted as 60): 647.1 J/(mol K)
Rotational constants (GHz): 0.365, 0.114, 0.088